Distorted molecules: calculated positions (Å), relaxed positions (Å), forces (eV/Å, ±0.009) and work on the way back, half of force times distance (eV); atoms in the order of the SMILES, hydrogens last

COC(=O)[C@@H]1C(=O)N[C@@H]1c1ccc(C#N)cc1

Positions:
C1 0.113 1.547 -2.501
O2 0.434 1.791 -1.123
C3 -0.628 1.955 -0.329
O4 -1.678 1.953 -0.678
C5 -0.226 2.071 1.114
C6 1.228 2.449 1.454
O7 1.900 3.434 1.347
N8 1.464 1.208 1.990
C9 0.107 0.700 1.813
C10 -0.040 -0.547 0.989
C11 0.997 -1.016 0.185
C12 0.821 -2.146 -0.601
C13 -0.405 -2.810 -0.593
C14 -0.590 -3.977 -1.406
N15 -0.738 -4.918 -2.065
C16 -1.452 -2.345 0.207
C17 -1.261 -1.220 0.994
H18 -0.441 2.386 -2.910
H19 -0.485 0.642 -2.586
H20 1.065 1.430 -3.003
H21 -0.968 2.660 1.646
H22 2.221 0.882 2.566
H23 -0.442 0.596 2.749
H24 1.940 -0.488 0.170
H25 1.625 -2.514 -1.221
H26 -2.398 -2.865 0.207
H27 -2.071 -0.857 1.612

Relaxed positions:
C1 0.113 1.547 -2.501
O2 0.434 1.791 -1.123
C3 -0.628 1.955 -0.329
O4 -1.770 1.953 -0.707
C5 -0.226 2.071 1.114
C6 1.228 2.449 1.454
O7 1.900 3.434 1.347
N8 1.464 1.208 1.990
C9 0.107 0.700 1.813
C10 -0.040 -0.547 0.989
C11 0.997 -1.016 0.185
C12 0.821 -2.146 -0.601
C13 -0.405 -2.810 -0.593
C14 -0.590 -3.977 -1.406
N15 -0.738 -4.918 -2.065
C16 -1.452 -2.345 0.207
C17 -1.261 -1.220 0.994
H18 -0.441 2.386 -2.910
H19 -0.485 0.642 -2.586
H20 1.065 1.430 -3.003
H21 -0.968 2.660 1.646
H22 2.221 0.882 2.566
H23 -0.442 0.596 2.749
H24 1.940 -0.488 0.170
H25 1.625 -2.514 -1.221
H26 -2.398 -2.865 0.207
H27 -2.071 -0.857 1.612

Forces:
C1 -0.027 0.021 0.202
O2 0.935 -0.096 -0.358
C3 9.216 0.044 3.342
O4 -10.522 0.017 -3.405
C5 0.389 -0.003 0.277
C6 -0.056 0.017 0.021
O7 0.004 -0.010 0.012
N8 -0.004 -0.010 0.000
C9 0.014 0.054 -0.008
C10 0.022 0.013 0.002
C11 -0.013 -0.015 -0.002
C12 0.017 0.018 0.011
C13 -0.031 -0.003 0.018
C14 -0.012 -0.045 -0.032
N15 0.004 0.031 0.022
C16 0.023 0.003 -0.013
C17 0.002 -0.013 -0.011
H18 0.005 0.002 -0.033
H19 0.013 -0.004 -0.036
H20 0.010 -0.001 -0.029
H21 0.003 0.004 -0.008
H22 0.022 -0.017 0.009
H23 0.002 -0.012 0.009
H24 0.004 0.008 0.001
H25 -0.005 0.000 0.000
H26 -0.006 -0.004 0.001
H27 -0.011 0.002 0.009

Work:
C1 0.000
O2 0.000
C3 0.000
O4 0.533
C5 0.000
C6 0.000
O7 0.000
N8 0.000
C9 0.000
C10 0.000
C11 0.000
C12 0.000
C13 0.000
C14 0.000
N15 0.000
C16 0.000
C17 0.000
H18 0.000
H19 0.000
H20 0.000
H21 0.000
H22 0.000
H23 0.000
H24 0.000
H25 0.000
H26 0.000
H27 0.000

Sum of the work: 0.533 eV. Energy above the relaxed shape: 0.482 eV

CC(=O)O[C@@H]1C=CCC[C@@H]1CC(=O)O

Positions:
C1 -2.724 -2.331 -1.300
C2 -2.180 -1.382 -0.020
O3 -3.016 -1.345 0.854
O4 -1.150 -0.795 -0.387
C5 -0.799 -0.048 0.716
C6 -1.488 1.316 0.611
C7 -1.042 2.637 0.087
C8 0.389 2.697 -0.380
C9 1.000 1.308 -0.580
C10 0.667 0.472 0.427
C11 1.454 -0.887 0.360
C12 2.957 -0.873 0.683
O13 3.574 0.223 1.179
O14 3.628 -1.962 0.286
H15 -1.863 -2.846 -1.475
H16 -3.715 -2.947 -1.039
H17 -2.888 -1.713 -2.341
H18 -1.227 -0.409 1.678
H19 -2.551 1.337 0.897
H20 -1.590 3.443 0.210
H21 0.924 3.317 0.157
H22 0.480 3.277 -1.246
H23 2.087 1.215 -0.734
H24 0.615 0.838 -1.557
H25 1.104 0.903 1.533
H26 1.103 -1.636 1.177
H27 1.397 -1.600 -0.587
H28 4.569 -1.847 0.631

Relaxed positions:
C1 -2.670 -2.318 -1.316
C2 -2.336 -1.434 -0.152
O3 -3.011 -1.301 0.837
O4 -1.172 -0.791 -0.355
C5 -0.761 0.120 0.704
C6 -1.536 1.399 0.604
C7 -1.002 2.524 0.125
C8 0.406 2.628 -0.384
C9 1.022 1.257 -0.626
C10 0.736 0.335 0.555
C11 1.475 -0.989 0.450
C12 2.950 -0.848 0.702
O13 3.505 0.115 1.165
O14 3.618 -1.971 0.361
H15 -1.836 -2.980 -1.535
H16 -3.560 -2.893 -1.088
H17 -2.844 -1.701 -2.196
H18 -0.982 -0.374 1.650
H19 -2.562 1.373 0.942
H20 -1.606 3.423 0.105
H21 1.007 3.181 0.346
H22 0.420 3.222 -1.298
H23 2.098 1.349 -0.773
H24 0.596 0.812 -1.529
H25 1.068 0.838 1.467
H26 1.101 -1.709 1.184
H27 1.331 -1.451 -0.526
H28 4.544 -1.811 0.581

Forces:
C1 -2.564 2.788 -0.042
C2 -9.134 -5.959 -5.312
O3 1.938 1.277 1.708
O4 2.319 0.538 0.483
C5 2.210 7.404 0.053
C6 -1.576 4.899 -1.467
C7 2.930 -9.605 1.479
C8 -2.377 -2.477 -2.381
C9 0.106 2.763 -5.989
C10 1.212 -7.141 9.721
C11 1.216 -3.176 0.310
C12 2.228 6.281 1.149
O13 -2.947 -6.040 -2.277
O14 1.265 0.656 1.272
H15 1.885 -2.457 -0.853
H16 2.620 1.425 -0.461
H17 0.227 -1.124 2.821
H18 1.492 -0.492 -0.592
H19 0.470 -0.111 0.093
H20 -2.778 3.588 0.400
H21 2.916 2.476 3.913
H22 -0.426 0.435 -2.142
H23 -0.275 0.936 0.278
H24 0.150 0.851 0.976
H25 -1.306 -0.884 -2.824
H26 0.099 1.296 -1.092
H27 -0.267 1.936 1.455
H28 -1.636 -0.080 -0.683

Work:
C1 -0.051
C2 1.218
O3 0.018
O4 -0.017
C5 0.664
C6 0.246
C7 0.629
C8 0.070
C9 0.068
C10 1.153
C11 0.189
C12 0.082
O13 0.444
O14 0.038
H15 0.216
H16 0.253
H17 0.203
H18 0.182
H19 -0.002
H20 -0.035
H21 0.322
H22 0.057
H23 0.056
H24 0.001
H25 0.145
H26 -0.051
H27 0.197
H28 0.036

Sum of the work: 6.332 eV. Energy above the relaxed shape: 6.543 eV